Bonds broken and formed, calculated (gas phase, 298.15 K, bond dissociation enthalpies in kcal/mol, machine-learned potential, ±0.5 kcal/mol)

c1ncc(C2CO2)s1 + hydrogen sulfide (S) -> Sc1cncs1 + ethylene oxide (C1CO1): ΔH 8.4 kcal/mol
  broken: C-C in c1ncc(C2CO2)s1 113.7, S-H in hydrogen sulfide (S) 90.9
  formed: C-S in Sc1cncs1 92.3, C-H in ethylene oxide (C1CO1) 103.9

CCC(C)(C)CNC(C)=O + hydrogen chloride (Cl) -> CCC(C)(C)CCl + acetamide (CC(N)=O): ΔH 2.4 kcal/mol
  broken: C-N in CCC(C)(C)CNC(C)=O 97.5, Cl-H in hydrogen chloride (Cl) 103.0
  formed: C-Cl in CCC(C)(C)CCl 86.5, N-H in acetamide (CC(N)=O) 111.6